Computed conformers (gas phase, atoms numbered as in the SMILES, hydrogens last, ±0.004 eV)

CC(C)COC[SiH3]

conformer: shape | energy above the lowest (eV)
- 1: C1-C2-C4-O5 -61°; C2-C4-O5-C6 179°; C4-O5-C6-Si7 179° | 0.000
- 2: C1-C2-C4-O5 62°; C2-C4-O5-C6 -180°; C4-O5-C6-Si7 180° | 0.014
- 3: C1-C2-C4-O5 -55°; C2-C4-O5-C6 -73°; C4-O5-C6-Si7 -177° | 0.040
- 4: C1-C2-C4-O5 -63°; C2-C4-O5-C6 178°; C4-O5-C6-Si7 -84° | 0.071
- 5: C1-C2-C4-O5 -59°; C2-C4-O5-C6 178°; C4-O5-C6-Si7 84° | 0.076

O=C(Cc1ccco1)[C@H](O)c1ccccc1

- 1: O1-C2-C3-C4 -134°; C2-C3-C4-C5 -123°; O1-C2-C9-O10 2°; C2-C9-O10-H23 2°; C2-C9-C11-C12 -112°; hydrogen bond O10-H···O1 1.97 Å | 0.000
- 2: O1-C2-C3-C4 -108°; C2-C3-C4-C5 90°; O1-C2-C9-O10 6°; C2-C9-O10-H23 -2°; C2-C9-C11-C12 -98°; hydrogen bond O10-H···O1 1.97 Å | 0.016
- 3: O1-C2-C3-C4 84°; C2-C3-C4-C5 -60°; O1-C2-C9-O10 -3°; C2-C9-O10-H23 5°; C2-C9-C11-C12 -111°; hydrogen bond O10-H···O1 1.98 Å | 0.038
- 4: O1-C2-C3-C4 154°; C2-C3-C4-C5 103°; O1-C2-C9-O10 17°; C2-C9-O10-H23 -14°; C2-C9-C11-C12 58°; hydrogen bond O10-H···O1 2.00 Å | 0.043

C[Si](C)(C)c1cccc(S(=O)(=O)[C@@H]2CC[C@H](O)CC2)c1

- 1: C1-Si2-C5-C6 -139°; C8-C9-S10-O11 147°; C9-S10-C13-C14 -172°; C15-C16-O17-H39 53°; S10 on C13 axial; O17 on C16 equatorial | 0.000
- 2: C1-Si2-C5-C6 1°; C8-C9-S10-O11 153°; C9-S10-C13-C14 72°; C15-C16-O17-H39 56°; S10 on C13 axial; O17 on C16 equatorial | 0.039
- 3: C1-Si2-C5-C6 -3°; C8-C9-S10-O11 147°; C9-S10-C13-C14 -172°; C15-C16-O17-H39 -40°; hydrogen bond O17-H···O12 1.93 Å | 0.095
- 4: C1-Si2-C5-C6 -71°; C8-C9-S10-O11 -18°; C9-S10-C13-C14 -55°; C15-C16-O17-H39 -43°; hydrogen bond O17-H···O11 1.94 Å | 0.111
- 5: C1-Si2-C5-C6 12°; C8-C9-S10-O11 163°; C9-S10-C13-C14 -57°; C15-C16-O17-H39 -166° | 0.135

N#CCC(=O)C(=O)c1ccc(C(F)(F)F)cc1

- 1: C2-C3-C4-O5 124°; C3-C4-C6-O7 -35°; C4-C6-C8-C9 -10°; C10-C11-C12-F13 -134° | 0.000
- 2: C2-C3-C4-O5 -125°; C3-C4-C6-O7 38°; C4-C6-C8-C9 -174°; C10-C11-C12-F13 -172° | 0.001
- 3: C2-C3-C4-O5 122°; C3-C4-C6-O7 -34°; C4-C6-C8-C9 170°; C10-C11-C12-F13 -88° | 0.001
- 4: C2-C3-C4-O5 -123°; C3-C4-C6-O7 35°; C4-C6-C8-C9 11°; C10-C11-C12-F13 -176° | 0.003
- 5: C2-C3-C4-O5 6°; C3-C4-C6-O7 -25°; C4-C6-C8-C9 170°; C10-C11-C12-F13 -166° | 0.003

CS(=O)(=O)[C@H]1CO[C@H]([N+](=O)[O-])C1

- 1: C1-S2-C5-C6 66°; O7-C8-N9-O10 -33° | 0.000
- 2: C1-S2-C5-C6 176°; O7-C8-N9-O10 -31° | 0.003
- 3: C1-S2-C5-C6 -56°; O7-C8-N9-O10 158° | 0.033